Relaxed molecules, computed positions (Å). Atoms in no particular order

atom  x (Å)   y (Å)   z (Å)
S1    -0.127  -0.877  0.422
H2    2.229   0.038   -0.937
H3    -0.818  0.259   -1.611
H4    -1.299  -0.581  2.390
O5    -0.846  -2.017  -0.060
O6    1.154   -1.024  1.043
C7    0.048   0.229   -0.961
H8    -2.116  0.227   1.025
C9    -1.162  0.044   1.510
O10   0.675   1.459   -0.658
H11   -0.656  0.969   1.769
C12   1.397   0.502   -1.447
H13   1.520   0.772   -2.486

SMILES: CS(=O)(=O)[C@@H]1CO1


atom  x (Å)   y (Å)   z (Å)
F1    3.574   -1.103  -1.133
C2    3.170   0.100   -0.748
H3    1.278   -2.345  1.201
C4    1.042   -0.588  -0.253
F5    3.787   1.010   -1.472
C6    -1.243  -0.010  0.862
H7    -0.924  -1.429  -0.778
H8    -0.616  0.436   1.637
O9    1.831   0.271   -0.940
H10   -3.909  0.509   0.389
C11   -3.222  1.189   -0.099
H12   -1.243  1.759   -0.452
C13   -0.371  -0.900  -0.003
F14   3.511   0.255   0.524
C15   -1.905  1.064   0.054
C16   0.894   -1.576  0.562
H17   -2.005  -0.614  1.359
H18   -3.647  1.974   -0.708

SMILES: C=CC[C@@H]1C=C1OC(F)(F)F